Vibrations, computed (gas phase, harmonic)

NS(=O)(=O)CS(=O)(=O)C1CCCC1, C6H13NO4S2:

Harmonic vibrations (cm^-1): 32, 56, 61, 100, 160, 178, 223, 244, 253, 270, 289, 335, 355, 380, 462, 492, 504, 540, 544, 572, 625, 666, 694, 774, 789, 836, 859, 886, 913, 926, 934, 935, 958, 1040, 1058, 1096, 1111, 1121, 1154, 1169, 1200, 1205, 1240, 1246, 1272, 1303, 1312, 1333, 1354, 1358, 1362, 1373, 1412, 1430, 1488, 1494, 1499, 1518, 1603, 3045, 3058, 3060, 3063, 3081, 3108, 3112, 3120, 3123, 3137, 3153, 3497, 3631
Zero-point energy: 5.690 eV
Entropy at 298.15 K (vibrations below 60 cm^-1 counted as 60): 480.1 J/(mol K)
Rotational constants (GHz): 1.318, 0.403, 0.380

C=C/C=C(\C(=O)O)C(=O)Cl, C6H5ClO3:

Harmonic vibrations (cm^-1): 21, 74, 115, 159, 182, 258, 312, 339, 376, 409, 439, 546, 623, 626, 698, 779, 789, 806, 841, 965, 986, 991, 1046, 1152, 1221, 1260, 1314, 1369, 1432, 1459, 1615, 1660, 1739, 1816, 3148, 3183, 3241, 3259, 3565
Zero-point energy: 2.778 eV
Entropy at 298.15 K (vibrations below 60 cm^-1 counted as 60): 411.6 J/(mol K)
Rotational constants (GHz): 1.264, 0.990, 0.558

CC/C=C/[C@H]1C[C@H]1N(C)C, C9H17N:

Harmonic vibrations (cm^-1): 36, 75, 96, 112, 154, 201, 233, 255, 259, 283, 311, 346, 390, 443, 455, 517, 600, 768, 787, 842, 849, 875, 915, 944, 993, 1025, 1034, 1046, 1054, 1069, 1096, 1124, 1126, 1137, 1139, 1200, 1208, 1226, 1259, 1271, 1306, 1322, 1326, 1353, 1401, 1412, 1425, 1440, 1467, 1489, 1491, 1496, 1503, 1505, 1506, 1513, 1520, 1720, 2942, 2947, 3026, 3034, 3039, 3071, 3076, 3077, 3110, 3116, 3122, 3126, 3128, 3144, 3154, 3165, 3240
Zero-point energy: 6.662 eV
Entropy at 298.15 K (vibrations below 60 cm^-1 counted as 60): 445.6 J/(mol K)
Rotational constants (GHz): 2.315, 0.630, 0.539

CP(C)CC(=O)c1nncc(/C=C\c2ccc3ccccc3c2)n1, C19H18N3OP:

Harmonic vibrations (cm^-1): 7, 16, 28, 35, 41, 53, 96, 109, 117, 143, 163, 186, 191, 201, 206, 218, 234, 262, 274, 314, 351, 377, 399, 406, 426, 453, 482, 488, 512, 522, 546, 569, 600, 622, 643, 672, 685, 700, 710, 731, 746, 765, 775, 782, 786, 809, 815, 834, 840, 848, 878, 896, 916, 925, 930, 949, 955, 970, 972, 982, 984, 993, 1000, 1010, 1038, 1084, 1092, 1142, 1159, 1168, 1176, 1186, 1200, 1216, 1224, 1226, 1272, 1292, 1317, 1318, 1334, 1376, 1385, 1393, 1414, 1419, 1444, 1455, 1465, 1468, 1471, 1476, 1480, 1506, 1542, 1550, 1589, 1617, 1644, 1674, 1679, 1762, 3026, 3029, 3060, 3116, 3116, 3129, 3130, 3136, 3153, 3171, 3173, 3176, 3179, 3186, 3190, 3195, 3202, 3208
Zero-point energy: 8.925 eV
Entropy at 298.15 K (vibrations below 60 cm^-1 counted as 60): 648.1 J/(mol K)
Rotational constants (GHz): 0.351, 0.123, 0.100

C1C[C@H]2O[C@H]3COCN[C@@H]3C[C@H]2NCO1, C10H18N2O3:

Harmonic vibrations (cm^-1): 52, 94, 111, 182, 214, 240, 281, 289, 322, 350, 367, 394, 403, 427, 446, 475, 525, 555, 565, 619, 669, 696, 756, 786, 831, 850, 866, 902, 934, 950, 979, 980, 1021, 1027, 1040, 1089, 1100, 1103, 1115, 1129, 1142, 1155, 1156, 1181, 1185, 1197, 1226, 1231, 1246, 1265, 1295, 1310, 1316, 1319, 1335, 1342, 1355, 1363, 1380, 1386, 1393, 1400, 1411, 1413, 1422, 1428, 1430, 1481, 1485, 1496, 1504, 1513, 1519, 1524, 1525, 2955, 2972, 2992, 2998, 3007, 3015, 3019, 3042, 3055, 3073, 3088, 3095, 3105, 3120, 3132, 3139, 3502, 3566
Zero-point energy: 7.993 eV
Entropy at 298.15 K (vibrations below 60 cm^-1 counted as 60): 451.2 J/(mol K)
Rotational constants (GHz): 1.424, 0.378, 0.349